Computed geometry (gas phase, Å, at the energy minimum)

42
C12H24FN3OS
H 4.27 -4.02 0.91
H -0.71 5.79 1.27
H -2.87 2.13 1.19
H 0.16 -4.50 -1.00
S 0.35 2.72 -0.60
H -1.31 -0.79 -2.41
H 0.95 3.94 1.38
H -1.31 5.18 -0.28
H -1.34 -2.56 -0.40
H 1.25 0.35 0.60
C 0.75 -0.56 0.25
H 2.66 -1.45 0.54
H 0.37 -1.24 -2.54
H -2.65 -0.79 -0.02
H 2.96 -4.43 1.81
C -1.29 0.58 -0.39
N 3.31 -3.78 1.11
C 0.46 -3.46 -1.18
C -0.78 -2.60 -1.34
C 1.39 -3.02 -0.06
H 1.02 -3.45 -2.12
H 1.16 4.86 -0.10
H -1.39 3.70 2.38
H -1.44 -3.07 -2.08
H 0.86 -3.15 0.90
C -2.14 2.71 0.63
N -0.15 -0.17 -0.83
H -2.59 2.99 -0.33
O -2.18 -0.13 0.50
H 2.21 -1.35 -1.15
C -0.46 -1.18 -1.83
H 0.19 -0.97 1.10
C -0.86 4.89 0.67
C 1.83 -1.56 -0.15
H 2.27 -4.84 -0.26
C -0.91 1.84 0.38
H -1.84 0.88 -1.28
C -1.81 3.97 1.40
N 2.57 -3.88 -0.11
F -2.99 4.65 1.65
H -0.47 1.55 1.34
C 0.48 4.20 0.43

Structure: NN[C@@H]1CCCN([C@@H](O)[C@@H]2C[C@H](F)CCS2)CC1

42
C12H24FN3OS
H 5.18 0.46 2.96
C -1.18 1.17 -0.39
H 1.64 -1.28 1.04
C -2.53 -2.38 -1.17
H 4.89 0.03 1.41
H -4.57 -2.03 -0.67
S -3.55 0.60 -1.54
H 3.38 -1.22 1.02
H -0.89 -1.56 -0.08
C 2.45 0.14 -0.38
H -1.35 -0.11 -2.10
H -4.33 -2.99 -2.13
H 1.30 1.86 3.12
H -2.48 -1.12 0.56
N 0.10 0.81 0.12
C 1.05 0.40 -0.92
C 0.62 1.78 1.08
N 4.88 0.81 2.06
H 0.68 -0.53 -1.35
H 0.38 0.42 2.68
C -4.09 -0.88 -2.43
H 3.00 1.08 -0.30
H -1.92 -2.56 -2.07
H 2.98 -0.44 -1.13
H -1.89 2.45 -1.70
C -3.96 -2.13 -1.57
H 2.59 -0.28 3.08
C 2.49 -0.59 0.97
H 1.37 2.44 0.62
C 1.16 1.10 2.34
H -1.81 1.42 0.48
H -5.13 -0.70 -2.69
H 1.10 1.14 -1.72
C -1.87 0.03 -1.15
N 3.56 1.32 2.23
H 3.43 2.03 1.53
F -2.48 -3.55 -0.42
O -1.06 2.33 -1.23
C 2.47 0.34 2.19
C -1.91 -1.27 -0.36
H -3.52 -0.97 -3.35
H -0.20 2.44 1.37

Structure: NN[C@@H]1CCCN([C@@H](O)[C@H]2C[C@@H](F)CCS2)CC1

42
C12H24FN3OS
H -3.42 -2.43 3.31
C 1.46 0.88 0.49
H 0.41 1.83 -1.95
H 4.94 2.54 -0.61
H 2.41 1.34 -3.48
O -1.48 1.67 0.11
C 2.77 0.45 -0.14
N 0.31 0.06 0.11
H -0.63 -2.19 0.75
C 3.10 1.13 -1.47
H 0.13 0.69 -3.24
H -2.04 -3.84 1.86
H 2.79 -0.63 -0.27
C -0.90 0.53 0.74
C 0.67 0.83 -2.31
H -2.38 -0.71 -0.22
F -2.91 -3.26 0.16
H -4.76 -1.50 0.72
C 0.18 -0.23 -1.32
H 2.39 -0.30 -2.89
N 3.06 2.58 -1.33
H -0.63 0.77 1.77
C -1.46 -1.84 1.36
H -4.41 -3.43 2.24
S -3.36 0.13 1.78
H -1.06 -1.65 2.37
H -5.28 -1.09 2.35
H 4.12 0.81 -1.75
C -4.42 -1.34 1.74
H 3.58 0.69 0.56
H 3.81 3.12 0.43
H -0.89 2.42 0.24
C -1.99 -0.54 0.78
H 1.54 0.81 1.58
H 0.71 -1.17 -1.54
H 3.14 3.00 -2.24
H 1.31 1.95 0.25
C -2.50 -2.94 1.46
C 2.16 0.73 -2.61
N 4.11 3.13 -0.54
H -0.87 -0.42 -1.51
C -3.73 -2.58 2.27

Structure: NN[C@@H]1CCCN([C@@H](O)[C@H]2C[C@H](F)CCS2)CC1

42
C13H22N4O3
C 0.75 -0.91 0.33
N 0.41 -2.14 -1.70
H -3.86 -0.48 -1.27
C -1.48 0.53 -0.30
C -2.73 1.27 -0.69
H 1.61 -1.53 0.54
H -1.44 -2.44 -2.34
N -1.10 -0.46 -1.13
H -2.85 2.14 -0.04
H 0.95 -2.86 -1.25
C -0.03 1.19 4.19
H -1.79 -0.32 -2.92
H 2.49 1.64 0.42
H 0.75 -2.53 -4.28
H 4.26 0.46 3.54
N -0.50 -2.70 -2.63
O -0.50 2.04 4.88
H -2.60 1.63 -1.71
H -4.12 0.02 0.40
H -1.13 1.65 1.49
H 2.86 -0.44 1.74
O -1.76 -0.33 -3.89
C -0.45 -0.74 -4.20
H -0.03 0.11 4.37
N 1.08 0.33 2.37
H 4.03 1.70 1.30
H 2.63 2.60 1.90
C 2.55 0.47 2.25
C -0.79 0.84 0.86
H 0.29 -0.18 -3.61
H 2.85 -0.37 4.21
C -0.26 -2.23 -3.99
C 0.36 0.11 1.18
H -0.27 -0.50 -5.25
C -3.97 0.38 -0.61
C 3.17 0.49 3.63
H 2.90 1.40 4.16
H -0.97 -2.77 -4.62
O 0.59 1.51 3.02
C -0.01 -1.15 -0.82
H -4.85 0.93 -0.92
C 2.94 1.68 1.41

Structure: CCc1cc(N(OC=O)C(C)C)cc(NNCCO)n1